Calculated conformers (isolated molecules, atoms numbered as in the SMILES, hydrogens last, machine-learned potential, ±0.1 kcal/mol)

C1CCC[C@H]2C[C@H](OC[C@]34CCCN[C@H]3COC4)CC[C@H]2CC1

conformer	shape	relative energy (kcal/mol)
1	C6-C7-O8-C9 79°; C7-O8-C9-C10 179°; O8-C9-C10-C11 176°	0.00
2	C6-C7-O8-C9 167°; C7-O8-C9-C10 -165°; O8-C9-C10-C11 -65°	0.01
3	C6-C7-O8-C9 74°; C7-O8-C9-C10 179°; O8-C9-C10-C11 -65°	0.06
4	C6-C7-O8-C9 81°; C7-O8-C9-C10 -173°; O8-C9-C10-C11 -64°	0.06
5	C6-C7-O8-C9 155°; C7-O8-C9-C10 161°; O8-C9-C10-C11 179°	1.25

C1CCC[C@H]2C[C@H](OC[C@]34CCCN[C@H]3COC4)CC[C@@H]2CC1

conformer	shape	relative energy (kcal/mol)
1	C6-C7-O8-C9 159°; C7-O8-C9-C10 -180°; O8-C9-C10-C11 66°	0.00
2	C6-C7-O8-C9 70°; C7-O8-C9-C10 -172°; O8-C9-C10-C11 -56°	0.33
3	C6-C7-O8-C9 68°; C7-O8-C9-C10 -177°; O8-C9-C10-C11 66°	0.85
4	C6-C7-O8-C9 64°; C7-O8-C9-C10 170°; O8-C9-C10-C11 62°	0.93
5	C6-C7-O8-C9 170°; C7-O8-C9-C10 -166°; O8-C9-C10-C11 69°	0.97

C1CCC[C@H]2C[C@H](OC[C@]34CCCN[C@@H]3COC4)CC[C@H]2CC1

conformer	shape	relative energy (kcal/mol)
1	C6-C7-O8-C9 79°; C7-O8-C9-C10 -173°; O8-C9-C10-C11 -167°	0.00
2	C6-C7-O8-C9 171°; C7-O8-C9-C10 -175°; O8-C9-C10-C11 -57°	1.07
3	C6-C7-O8-C9 80°; C7-O8-C9-C10 110°; O8-C9-C10-C11 -64°	1.34
4	C6-C7-O8-C9 176°; C7-O8-C9-C10 -72°; O8-C9-C10-C11 -35°	1.65
5	C6-C7-O8-C9 163°; C7-O8-C9-C10 -176°; O8-C9-C10-C11 59°	2.21

C1CCC[C@H]2C[C@H](OC[C@@]34CCCN[C@H]3COC4)CC[C@H]2CC1

conformer	shape	relative energy (kcal/mol)
1	C6-C7-O8-C9 157°; C7-O8-C9-C10 -100°; O8-C9-C10-C11 -167°; C4 on C5 axial; O8 on C7 equatorial; C22 on C21 equatorial; C9 on C10 axial; C18 on C10 equatorial; C16 on C15 equatorial	0.00
2	C6-C7-O8-C9 80°; C7-O8-C9-C10 -176°; O8-C9-C10-C11 -69°; hydrogen bond N14-H···O8 2.16 Å	1.14
3	C6-C7-O8-C9 70°; C7-O8-C9-C10 70°; O8-C9-C10-C11 31°	3.00

O=C(Nc1cc2ncccc2cn1)[C@H]1CCCc2ncncc2C1

conformer	shape	relative energy (kcal/mol)
1	O1-C2-N3-C4 4°; C2-N3-C4-C5 -4°; O1-C2-C14-C15 -91°	0.00
2	O1-C2-N3-C4 -2°; C2-N3-C4-C5 3°; O1-C2-C14-C15 -56°	0.08
3	O1-C2-N3-C4 177°; C2-N3-C4-C5 -168°; O1-C2-C14-C15 -24°	2.64
4	O1-C2-N3-C4 -2°; C2-N3-C4-C5 1°; O1-C2-C14-C15 -53°	2.89
5	O1-C2-N3-C4 -177°; C2-N3-C4-C5 179°; O1-C2-C14-C15 -101°	3.67

N[C@H]1COC1=O

conformer	shape	relative energy (kcal/mol)
1	H7-N1-C2-C3 179°	0.00
2	H7-N1-C2-C3 103°	1.16
3	H7-N1-C2-C3 80°	1.63